Computed geometry (isolated molecules, Å, at the energy minimum):

**C#CN1[C@@H](S(C)(=O)=O)[C@H](CCO)[C@@H](CN)C[C@@]1(N)[C@@H](F)CO, C13H24FN3O4S**

Rotational constants (GHz): 0.320, 0.249, 0.201

46
C#CN1[C@@H](S(C)(=O)=O)[C@H](CCO)[C@@H](CN)C[C@@]1(N)[C@@H](F)CO
O -0.4246 0.9918 -2.3920
N -0.3022 0.6763 2.6028
H 4.0369 0.4313 1.9809
H -0.5116 2.7319 -1.5928
C 1.1701 -3.5749 -0.7804
H -2.4028 2.3225 -0.6351
H 2.2944 -2.4948 0.6562
H 0.1328 1.4186 3.1386
H 4.7513 1.2732 0.7897
C -2.6248 -0.3971 -2.2714
O -0.6922 3.4481 -0.9755
N 3.8540 0.9878 1.1562
C -1.7358 3.0300 -0.1339
H -2.2404 2.2022 1.7373
O -0.3410 -1.4003 -3.0000
H -0.1927 -3.1286 -2.0916
H -2.3259 3.9128 0.1168
H 3.5761 -0.7730 -0.0379
C 0.9993 -1.0549 -0.2655
H -4.4160 -0.9065 1.7357
H 1.6863 -0.3853 1.6476
N -1.1798 0.0889 0.4745
H 1.4598 2.0521 1.2145
C 1.2763 -2.4685 0.2580
C -0.4615 1.1346 1.2229
H -3.0580 0.3064 -1.5671
C 3.1183 0.2024 0.1700
H -1.2139 0.5114 3.0158
H 1.8988 -3.3976 -1.5771
C -0.5258 -0.8366 -0.4277
H 1.4181 -4.5274 -0.3130
H -2.9654 -1.4093 -2.0705
H 0.8480 1.7032 -0.3888
C 1.6774 -0.0027 0.6244
H 3.1131 0.7573 -0.7710
H -2.8484 -0.1108 -3.2968
H -1.0291 -1.8008 -0.3493
C -2.3786 -0.2899 0.9509
C -3.4743 -0.6028 1.3526
O -0.1308 -3.7169 -1.3307
H 1.4424 -0.9723 -1.2649
S -0.8655 -0.3581 -2.1520
C 0.9220 1.3135 0.6232
H 0.6064 -2.6755 1.0968
F -0.6242 3.3705 1.9304
C -1.3165 2.4178 1.1895

**CP(C)[C@@H](O)c1ccc2[nH]ncc2c1, C10H13N2OP**

Rotational constants (GHz): 1.269, 0.367, 0.336

27
CP(C)[C@@H](O)c1ccc2[nH]ncc2c1
H -1.4768 1.5423 -0.1062
H 2.3571 -0.1596 0.7567
C 0.3927 0.6617 0.4644
H -1.8373 1.9339 -3.1593
C -2.3212 -0.9216 1.5504
C 0.0526 0.6136 1.9234
N 1.0538 0.7519 -3.5845
H -2.8652 -1.8484 1.7298
C 1.0380 0.6319 -2.2296
C -0.2116 1.1201 -1.8131
C -0.5298 1.1422 -0.4453
H 2.9595 -0.1977 -1.6397
C -0.8586 1.5078 -3.0211
H -2.1307 -0.8242 0.4808
H 0.1105 -2.0941 0.5201
H 1.0470 0.5940 3.5928
H 1.7847 0.5082 -4.2243
C 0.1449 -2.2527 1.5978
C 1.9918 0.1603 -1.3182
H -0.3006 -3.2188 1.8344
H 1.1837 -2.2726 1.9247
P -0.7686 -0.9620 2.5234
O 1.2465 0.8072 2.6766
H -0.6693 1.4110 2.1373
C 1.6484 0.1801 0.0159
H -2.9494 -0.0958 1.8834
N -0.0922 1.2810 -4.0705